# Computed heats of reaction (isolated molecules, 298.15 K, from a machine-learned potential, ±0.6 kcal/mol)

| reaction | heat of reaction (kcal/mol) |
| --- | --- |
| ethane, CC + CC(C)CCC(C)OO -> CC(CCC(C)(C)C)OO + methane, C | -4.8 |
| CC(C)(C)CCC(CCl)OO + hydrogen chloride, Cl -> CC(CCC(C)(C)C)OO + chlorine, ClCl | 27.9 |
| CC(O)CCC(C)(C)C + water, O -> CC(CCC(C)(C)C)OO + hydrogen, [H][H] | 75.6 |
| isobutane, CC(C)C + CCCC(C)OO -> CC(CCC(C)(C)C)OO + methane, C | -4.2 |
| CC(O)CCC(C)(C)C + dimethyl sulfoxide, CS(C)=O -> CC(CCC(C)(C)C)OO + dimethyl sulfide, CSC | 45.1 |
| CC(CC(Cl)C(C)(C)C)OO + hydrogen chloride, Cl -> CC(CCC(C)(C)C)OO + chlorine, ClCl | 31.7 |
| CC(=O)CCC(C)(C)C + water, O -> CC(CCC(C)(C)C)OO | 62.4 |
| acetonitrile, CC#N + C[SiH2]C1CO1 -> N#CC[SiH2]C1CO1 + methane, C | -1.2 |
| NC(=O)C[SiH2]C1CO1 -> N#CC[SiH2]C1CO1 + water, O | 18.4 |
| N#CC(Cl)[SiH2]C1CO1 + hydrogen chloride, Cl -> N#CC[SiH2]C1CO1 + chlorine, ClCl | 20.6 |
| N#CC[SiH2]C(O)CO -> N#CC[SiH2]C1CO1 + water, O | 22.0 |
| hydrogen cyanide, C#N + CC[SiH2]C1CO1 -> N#CC[SiH2]C1CO1 + methane, C | -12.2 |
| N#CC[SiH2]C1OC1Cl + hydrogen chloride, Cl -> N#CC[SiH2]C1CO1 + chlorine, ClCl | 30.0 |
| ClC1SCC2CCCCC21 + hydrogen chloride, Cl -> C1CCC2CSCC2C1 + chlorine, ClCl | 30.0 |
| ClC12CCCCC1CSC2 + hydrogen chloride, Cl -> C1CCC2CSCC2C1 + chlorine, ClCl | 32.3 |
| O=S1CC2CCCCC2C1 + water, O -> C1CCC2CSCC2C1 + hydrogen peroxide, OO | 51.2 |